# Dissociation curves (calculated, isolated molecules, molecules kept rigid in the shapes that they have in contact, zero with the same shapes far apart, ±0.004 eV)

## C=C[S@@](C)=O and C1CO1, S···O

distance (Å): energy (eV)
2.73: -0.141
2.93: -0.257
3.13: -0.283
3.33: -0.268
3.53: -0.237
3.83: -0.186
4.13: -0.143
4.63: -0.091
5.13: -0.059
6.13: -0.028
7.13: -0.015
9.13: -0.006

## N=C=NCC=O and CCO, H···O

1.61: -0.214
1.81: -0.367
2.01: -0.401
2.21: -0.382
2.41: -0.342
2.71: -0.276
3.01: -0.216
3.51: -0.137
4.01: -0.082
5.01: -0.026
6.01: -0.007
8.01: 0.001

## CNC(N)=S and CN, H···N

1.50: -0.211
1.70: -0.435
1.90: -0.486
2.10: -0.459
2.30: -0.402
2.60: -0.307
2.90: -0.225
3.40: -0.130
3.90: -0.075
4.90: -0.027
5.90: -0.010
7.90: -0.002

## CC#CB(O)O and c1cc[nH]c1, O···H

1.65: -0.103
1.85: -0.229
2.05: -0.256
2.25: -0.242
2.45: -0.214
2.75: -0.171
3.05: -0.135
3.55: -0.092
4.05: -0.065
5.05: -0.035
6.05: -0.021
8.05: -0.010